Calculated electron affinities of radicals (gas phase, 298.15 K, ±0.02 eV)

radical	anion	electron affinity (eV)
CC(=O)[C](N)O	CC(=O)[C-](N)O	0.999
CC(=O)[C](O)C(C)(C)C	CC(=O)[C-](O)C(C)(C)C	1.327
C=CC[C](O)C(=O)CC	C=CC[C-](O)C(=O)CC	1.421
C=C(C)[C](O)C(C)=O	C=C(C)[C-](O)C(C)=O	1.527
C=CCCC(=O)[C](O)F	C=CCCC(=O)[C-](O)F	1.550
C=C(C)[C](O)C(=O)CC	C=C(C)[C-](O)C(=O)CC	1.567
CC#C[C](O)C(C)=O	CC#C[C-](O)C(C)=O	1.586
CC(=O)C([NH])O	CC(=O)C([NH-])O	1.634
CC(=O)[C](O)B(O)O	CC(=O)[C-](O)B(O)O	1.875
C=C(C)[C](O)C(=O)CO	C=C(C)[C-](O)C(=O)CO	1.897
C=C(C)C(O)C(=O)[CH]O	C=C(C)C(O)C(=O)[CH-]O	1.919
CC#C[C](O)C(=O)CS	CC#C[C-](O)C(=O)CS	1.949
C=C(C)C(O)C(=O)[CH]C	C=C(C)C(O)C(=O)[CH-]C	2.153
C=CCC(O)C(=O)[CH]C	C=CCC(O)C(=O)[CH-]C	2.156
CC#CC(O)C(=O)[CH]S	CC#CC(O)C(=O)[CH-]S	2.164
[CH2]C(=O)C(N)O	[CH2-]C(=O)C(N)O	2.260
[CH2]C(=O)C(O)C(C)(C)C	[CH2-]C(=O)C(O)C(C)(C)C	2.354
[CH2]C(=O)C(O)C#CC	[CH2-]C(=O)C(O)C#CC	2.355
[CH2]C(=O)C(O)C(=C)C	C=C(C)C(O)C([CH2-])=O	2.372
CC(=O)[C](O)C#N	CC(=O)[C-](O)C#N	2.433
CC(=O)C([O])C(C)(C)C	CC(=O)C([O-])C(C)(C)C	2.455
CC(=O)C(N)[O]	CC(=O)C(N)[O-]	2.479
C=C(C)C([O])C(=O)CC	C=C(C)C([O-])C(=O)CC	2.484
C=C(C)C([O])C(C)=O	C=C(C)C([O-])C(C)=O	2.491
[CH2]C(=O)C(O)B(O)O	[CH2-]C(=O)C(O)B(O)O	2.518
C=CCC([O])C(=O)CC	C=CCC([O-])C(=O)CC	2.527
CC#CC([O])C(C)=O	CC#CC([O-])C(C)=O	2.555
CC(=O)[C](O)C(=O)O	CC(=O)[C-](O)C(=O)O	2.574
C=CC[CH]C(=O)C(O)F	C=CC[CH-]C(=O)C(O)F	2.595
CC(=O)C([O])B(O)O	CC(=O)C([O-])B(O)O	2.765
C=C(C)C([O])C(=O)CO	C=C(C)C([O-])C(=O)CO	2.837
CC#CC(O)C(=O)C[S]	CC#CC(O)C(=O)C[S-]	2.852
CC#CC([O])C(=O)CS	CC#CC([O-])C(=O)CS	2.894
[CH2]C(=O)C(O)C#N	[CH2-]C(=O)C(O)C#N	2.899
C=C(C)C(O)C(=O)C[O]	C=C(C)C(O)C(=O)C[O-]	3.070
CC(=O)C([O])C#N	CC(=O)C([O-])C#N	3.262
CC(=O)C(O)B([O])O	CC(=O)C(O)B([O-])O	3.501
CC(=O)C(O)C([O])=O	CC(=O)C(O)C(=O)[O-]	4.258